Bond strengths (computed, gas phase, 298.15 K, from a machine-learned potential, ±0.4 kcal/mol):

O=CCSCCl:

bond: radicals formed | bond dissociation enthalpy (kcal/mol)
C-C: [CH]=O + [CH2]SCCl | 77.1
C-S: [CH2]C=O + [S]CCl | 68.0
C-S: O=CC[S] + [CH2]Cl | 72.2
C-Cl: [CH2]SCC=O + [Cl] | 76.4
C-H: O=[C]CSCCl + [H] | 89.4
C-H: O=C[CH]SCCl + [H] | 85.4
C-H: O=CCS[CH]Cl + [H] | 93.8

O=CCSCO:

C-C: [CH]=O + [CH2]SCO | 77.1
C-S: [CH2]C=O + OC[S] | 67.5
C-S: O=CC[S] + [CH2]O | 73.4
C-O: [CH2]SCC=O + [OH] | 88.9
C-H: O=[C]CSCO + [H] | 89.8
C-H: O=C[CH]SCO + [H] | 79.8
C-H: O=CCS[CH]O + [H] | 90.4
O-H: [O]CSCC=O + [H] | 105.4

O=CCSCS:

C-C: [CH]=O + [CH2]SCS | 77.2
C-S: [CH2]C=O + [S]CS | 67.7
C-S: O=CC[S] + [CH2]S | 68.9
C-S: [CH2]SCC=O + [SH] | 68.1
C-H: O=[C]CSCS + [H] | 90.3
C-H: O=C[CH]SCS + [H] | 83.1
C-H: O=CCS[CH]S + [H] | 90.5
S-H: O=CCSC[S] + [H] | 87.7

O=CCSCc1ccccc1:

C-C: [CH]=O + [CH2]SCc1ccccc1 | 77.8
C-S: [CH2]C=O + [S]Cc1ccccc1 | 69.5
C-S: O=CC[S] + [CH2]c1ccccc1 | 64.7
C-C: [CH2]SCC=O + [c]1ccccc1 | 97.9
C-H: O=[C]CSCc1ccccc1 + [H] | 89.9
C-H: O=C[CH]SCc1ccccc1 + [H] | 84.6
C-H: O=CCS[CH]c1ccccc1 + [H] | 85.8
C-H: O=CCSCc1[c]cccc1 + [H] | 112.9
C-H: O=CCSCc1c[c]ccc1 + [H] | 112.6
C-H: O=CCSCc1cc[c]cc1 + [H] | 112.9

O=[N+]([O-])CSCBr:

C-S: [CH2][N+](=O)[O-] + [S]CBr | 73.5
C-S: O=[N+]([O-])C[S] + [CH2]Br | 74.4
C-Br: [CH2]SC[N+](=O)[O-] + [Br] | 63.8
C-H: O=[N+]([O-])[CH]SCBr + [H] | 92.8
C-H: O=[N+]([O-])CS[CH]Br + [H] | 95.5
C-N: O=[N+][O-] + [CH2]SCBr | 52.5

O=[N+]([O-])CSCC(F)(F)F:

C-S: [CH2][N+](=O)[O-] + FC(F)(F)C[S] | 72.4
C-S: O=[N+]([O-])C[S] + [CH2]C(F)(F)F | 76.0
C-C: [CH2]SC[N+](=O)[O-] + F[C](F)F | 92.6
C-F: O=[N+]([O-])CSC[C](F)F + [F] | 125.6
C-H: O=[N+]([O-])[CH]SCC(F)(F)F + [H] | 92.5
C-H: O=[N+]([O-])CS[CH]C(F)(F)F + [H] | 97.5
C-N: O=[N+][O-] + [CH2]SCC(F)(F)F | 52.4

O=[N+]([O-])CSCC1CC1:

C-S: [CH2][N+](=O)[O-] + [S]CC1CC1 | 73.6
C-S: O=[N+]([O-])C[S] + [CH2]C1CC1 | 74.6
C-C: [CH2]SC[N+](=O)[O-] + [CH]1CC1 | 94.5
C-H: O=[N+]([O-])[CH]SCC1CC1 + [H] | 90.3
C-H: O=[N+]([O-])CS[CH]C1CC1 + [H] | 94.4
C-H: O=[N+]([O-])CSC[C]1CC1 + [H] | 107.4
C-H: O=[N+]([O-])CSCC1[CH]C1 + [H] | 108.9
C-N: O=[N+][O-] + [CH2]SCC1CC1 | 53.4

O=[N+]([O-])CSCCO:

C-S: [CH2][N+](=O)[O-] + OCC[S] | 72.4
C-S: O=[N+]([O-])C[S] + [CH2]CO | 77.6
C-C: [CH2]SC[N+](=O)[O-] + [CH2]O | 82.6
C-O: [CH2]CSC[N+](=O)[O-] + [OH] | 94.1
C-H: O=[N+]([O-])[CH]SCCO + [H] | 90.3
C-H: O=[N+]([O-])CS[CH]CO + [H] | 95.8
C-H: O=[N+]([O-])CSC[CH]O + [H] | 91.5
O-H: [O]CCSC[N+](=O)[O-] + [H] | 106.5
C-N: O=[N+][O-] + [CH2]SCCO | 52.0